**Deprotonation enthalpies of NCc1cccs1 (2-aminomethylthiophene), calculated (gas phase, 298.15 K, ±0.019 eV)**

ion formed: atom | deprotonation enthalpy (eV)
[NH-]Cc1cccs1: N | 16.875